Conformers of O=C(c1cnccc1F)N1CCC(B(O)OC(F)(F)F)CC1, computed (gas phase, atoms numbered as in the SMILES, hydrogens last, machine-learned potential, ±0.004 eV)

conformer: shape, relative energy (eV)
1: O1-C2-C3-C4 -52°; O1-C2-N10-C11 169°; C12-C13-B14-O15 124°; C13-B14-O15-H31 0°; C13-B14-O16-C17 -180°, 0.000
2: O1-C2-C3-C4 -52°; O1-C2-N10-C11 -2°; C12-C13-B14-O15 -23°; C13-B14-O15-H31 -174°; C13-B14-O16-C17 -176°, 0.018
3: O1-C2-C3-C4 -51°; O1-C2-N10-C11 167°; C12-C13-B14-O15 -76°; C13-B14-O15-H31 -3°; C13-B14-O16-C17 -178°, 0.043
4: O1-C2-C3-C4 -106°; O1-C2-N10-C11 -166°; C12-C13-B14-O15 -134°; C13-B14-O15-H31 2°; C13-B14-O16-C17 178°, 0.079
5: O1-C2-C3-C4 -47°; O1-C2-N10-C11 166°; C12-C13-B14-O15 10°; C13-B14-O15-H31 180°; C13-B14-O16-C17 -174°, 0.195